Conformers (computed, gas phase, atoms numbered as in the SMILES, hydrogens last, ±0.1 kcal/mol)

**C[Si](C)(C)[C@@H]1CNCN(CSc2ccccc2)[C@@H]2CCO[C@@H]21**

conformer  shape                                                                              energy above the lowest (kcal/mol)
1          C1-Si2-C5-C6 -64°; C8-N9-C10-S11 72°; N9-C10-S11-C12 53°; C10-S11-C12-C13 49°      0.00
2          C1-Si2-C5-C6 -69°; C8-N9-C10-S11 141°; N9-C10-S11-C12 -49°; C10-S11-C12-C13 122°   0.08
3          C1-Si2-C5-C6 166°; C8-N9-C10-S11 -164°; N9-C10-S11-C12 -94°; C10-S11-C12-C13 124°  1.35
4          C1-Si2-C5-C6 167°; C8-N9-C10-S11 81°; N9-C10-S11-C12 157°; C10-S11-C12-C13 -141°   2.59
5          C1-Si2-C5-C6 -70°; C8-N9-C10-S11 -149°; N9-C10-S11-C12 51°; C10-S11-C12-C13 -135°  3.30

**C[Si](C)(C)[C@@H]1CNCN(CSc2ccccc2)[C@@H]2CCO[C@H]21**

conformer  shape                                                                              energy above the lowest (kcal/mol)
1          C1-Si2-C5-C6 83°; C8-N9-C10-S11 69°; N9-C10-S11-C12 93°; C10-S11-C12-C13 63°       0.00
2          C1-Si2-C5-C6 86°; C8-N9-C10-S11 73°; N9-C10-S11-C12 -81°; C10-S11-C12-C13 124°     1.54
3          C1-Si2-C5-C6 -35°; C8-N9-C10-S11 55°; N9-C10-S11-C12 70°; C10-S11-C12-C13 64°      1.90
4          C1-Si2-C5-C6 -152°; C8-N9-C10-S11 -80°; N9-C10-S11-C12 -65°; C10-S11-C12-C13 89°   2.21
5          C1-Si2-C5-C6 -153°; C8-N9-C10-S11 -71°; N9-C10-S11-C12 -60°; C10-S11-C12-C13 -42°  2.96